Calculated conformers (isolated molecules, atoms numbered as in the SMILES, hydrogens last, machine-learned potential, ±0.004 eV)

CCC[C@@H](Br)c1ccco1:

conformer,shape,energy above the lowest (eV)
1,C1-C2-C3-C4 -180°; C2-C3-C4-Br5 176°; C3-C4-C6-C7 135°,0.000
2,C1-C2-C3-C4 -62°; C2-C3-C4-Br5 179°; C3-C4-C6-C7 133°,0.013
3,C1-C2-C3-C4 177°; C2-C3-C4-Br5 65°; C3-C4-C6-C7 133°,0.019
4,C1-C2-C3-C4 58°; C2-C3-C4-Br5 59°; C3-C4-C6-C7 133°,0.022
5,C1-C2-C3-C4 78°; C2-C3-C4-Br5 172°; C3-C4-C6-C7 131°,0.047

CC(C)(C)CNS(=O)(=O)Cc1ccccc1:

conformer,shape,energy above the lowest (eV)
1,C1-C2-C5-N6 62°; C2-C5-N6-S7 -134°; C5-N6-S7-O8 47°; N6-S7-C10-C11 -53°; S7-C10-C11-C12 -72°,0.000
2,C1-C2-C5-N6 179°; C2-C5-N6-S7 109°; C5-N6-S7-O8 -21°; N6-S7-C10-C11 -54°; S7-C10-C11-C12 -78°,0.003
3,C1-C2-C5-N6 61°; C2-C5-N6-S7 -107°; C5-N6-S7-O8 150°; N6-S7-C10-C11 55°; S7-C10-C11-C12 -98°,0.003
4,C1-C2-C5-N6 179°; C2-C5-N6-S7 178°; C5-N6-S7-O8 147°; N6-S7-C10-C11 57°; S7-C10-C11-C12 74°,0.003
5,C1-C2-C5-N6 -63°; C2-C5-N6-S7 -163°; C5-N6-S7-O8 178°; N6-S7-C10-C11 -51°; S7-C10-C11-C12 110°,0.008

C=C[C@@H](OC/C=C\C1CCC1)C(C)C:

conformer,shape,energy above the lowest (eV)
1,C1-C2-C3-O4 -11°; C2-C3-O4-C5 -80°; C3-O4-C5-C6 -71°; O4-C5-C6-C7 108°; C6-C7-C8-C9 -121°,0.000
2,C1-C2-C3-O4 -14°; C2-C3-O4-C5 -79°; C3-O4-C5-C6 166°; O4-C5-C6-C7 -115°; C6-C7-C8-C9 -129°,0.047
3,C1-C2-C3-O4 -9°; C2-C3-O4-C5 -81°; C3-O4-C5-C6 -74°; O4-C5-C6-C7 110°; C6-C7-C8-C9 132°,0.050
4,C1-C2-C3-O4 126°; C2-C3-O4-C5 -70°; C3-O4-C5-C6 -180°; O4-C5-C6-C7 -75°; C6-C7-C8-C9 -137°,0.054
5,C1-C2-C3-O4 117°; C2-C3-O4-C5 -72°; C3-O4-C5-C6 -177°; O4-C5-C6-C7 -154°; C6-C7-C8-C9 -48°,0.082

NC(=O)[C@@H](C[SiH3])CC=O:

conformer,shape,energy above the lowest (eV)
1,H10-N1-C2-O3 -167°; N1-C2-C4-C5 151°; C2-C4-C5-Si6 52°; C2-C4-C7-C8 79°; C4-C7-C8-O9 0°; hydrogen bond N1-H···O9 2.14 Å,0.000
2,H10-N1-C2-O3 -10°; N1-C2-C4-C5 140°; C2-C4-C5-Si6 -67°; C2-C4-C7-C8 75°; C4-C7-C8-O9 4°; hydrogen bond N1-H···O9 2.26 Å,0.032
3,H10-N1-C2-O3 -12°; N1-C2-C4-C5 108°; C2-C4-C5-Si6 -173°; C2-C4-C7-C8 66°; C4-C7-C8-O9 4°,0.060
4,H10-N1-C2-O3 177°; N1-C2-C4-C5 166°; C2-C4-C5-Si6 72°; C2-C4-C7-C8 82°; C4-C7-C8-O9 -1°; hydrogen bond N1-H···O9 2.07 Å,0.098
5,H10-N1-C2-O3 170°; N1-C2-C4-C5 -58°; C2-C4-C5-Si6 -58°; C2-C4-C7-C8 -75°; C4-C7-C8-O9 8°; hydrogen bond N1-H···O9 2.00 Å,0.137

CC#CC/N=C\c1ccc(C(F)(F)F)cc1:

conformer,shape,energy above the lowest (eV)
1,C3-C4-N5-C6 99°; N5-C6-C7-C8 -42°; C9-C10-C11-F12 -157°,0.000
2,C3-C4-N5-C6 99°; N5-C6-C7-C8 -41°; C9-C10-C11-F12 -141°,0.000
3,C3-C4-N5-C6 75°; N5-C6-C7-C8 73°; C9-C10-C11-F12 -156°,0.100
4,C3-C4-N5-C6 71°; N5-C6-C7-C8 68°; C9-C10-C11-F12 160°,0.101
5,C3-C4-N5-C6 84°; N5-C6-C7-C8 77°; C9-C10-C11-F12 57°,0.101

O=C/C=C/C(=O)OC[SiH3]:

conformer,shape,energy above the lowest (eV)
1,O1-C2-C3-C4 -180°; C3-C4-C5-O6 0°; C4-C5-O7-C8 180°; C5-O7-C8-Si9 -180°,0.000
2,O1-C2-C3-C4 -180°; C3-C4-C5-O6 1°; C4-C5-O7-C8 179°; C5-O7-C8-Si9 -87°,0.010
3,O1-C2-C3-C4 -180°; C3-C4-C5-O6 -180°; C4-C5-O7-C8 -180°; C5-O7-C8-Si9 -180°,0.014
4,O1-C2-C3-C4 179°; C3-C4-C5-O6 179°; C4-C5-O7-C8 180°; C5-O7-C8-Si9 86°,0.028
5,O1-C2-C3-C4 0°; C3-C4-C5-O6 0°; C4-C5-O7-C8 -180°; C5-O7-C8-Si9 180°,0.065